## Bond lengths and angles (computed, isolated molecules, atoms numbered as in the SMILES, hydrogens last)

### C#C[C@H]1CN[C@H](C(=O)O[C@H]2C[C@H](F)[C@@H]3C[C@H](S)C[C@H]32)[C@H]1S(C)(=O)=O

bond: length (Å)
C1#C2: 1.205
C2-C3: 1.456
C3-C4: 1.542
C4-N5: 1.454
N5-C6: 1.457
C6-C7: 1.514
C7=O8: 1.207
C7-O9: 1.327
O9-C10: 1.452
C10-C11: 1.543
C11-C12: 1.543
C12-F13: 1.398
C12-C14: 1.511
C14-C15: 1.519
C15-C16: 1.562
C16-S17: 1.818
C16-C18: 1.554
C18-C19: 1.515
C6-C20: 1.564
C20-S21: 1.788
S21-C22: 1.766
S21=O23: 1.438
S21=O24: 1.431
C20-C3: 1.555
C19-C10: 1.518
C19-C14: 1.523

angle: value (degrees)
C1-C2-C3: 176.2
C2-C3-C4: 113.7
C2-C3-C20: 118.6
C4-C3-C20: 102.7
C3-C4-N5: 105.5
C4-N5-C6: 105.1
N5-C6-C7: 109.8
N5-C6-C20: 107.1
C7-C6-C20: 110.7
C6-C7-O8: 122.3
C6-C7-O9: 111.9
O8-C7-O9: 125.8
C7-O9-C10: 116.3
O9-C10-C11: 106.4

### C#C[C@H]1CN[C@H](C(=O)O[C@@H]2C[C@H](F)[C@H]3C[C@@H](S)C[C@H]32)[C@@H]1S(C)(=O)=O

bond: length (Å)
C1#C2: 1.205
C2-C3: 1.458
C3-C4: 1.549
C4-N5: 1.469
N5-C6: 1.453
C6-C7: 1.526
C7=O8: 1.207
C7-O9: 1.332
O9-C10: 1.443
C10-C11: 1.525
C11-C12: 1.519
C12-F13: 1.400
C12-C14: 1.526
C14-C15: 1.537
C15-C16: 1.526
C16-S17: 1.807
C16-C18: 1.525
C18-C19: 1.534
C6-C20: 1.536
C20-S21: 1.789
S21-C22: 1.764
S21=O23: 1.431
S21=O24: 1.437
C20-C3: 1.544
C19-C10: 1.524
C19-C14: 1.564

angle: value (degrees)
C1-C2-C3: 178.3
C2-C3-C4: 113.1
C2-C3-C20: 113.5
C4-C3-C20: 103.6
C3-C4-N5: 105.4
C4-N5-C6: 109.5
N5-C6-C7: 114.8
N5-C6-C20: 101.0
C7-C6-C20: 114.1
C6-C7-O8: 123.6
C6-C7-O9: 111.5
O8-C7-O9: 124.9
C7-O9-C10: 116.2
O9-C10-C11: 109.7